Enthalpies of homolysis of N#CC1CCCC(S)O1, calculated (isolated molecules, 298.15 K, machine-learned potential, ±0.5 kcal/mol)

bond	radicals formed	enthalpy of homolysis (kcal/mol)
C-C	[C]#N + SC1CCC[CH]O1	114.9
C-H	N#CC1[CH]CCC(S)O1 + hydrogen atom, [H]	101.4
C-H	N#CC1C[CH]CC(S)O1 + hydrogen atom, [H]	99.7
C-H	N#CC1CC[CH]C(S)O1 + hydrogen atom, [H]	99.3
C-H	N#CC1CCC[C](S)O1 + hydrogen atom, [H]	93.3
C-H	N#C[C]1CCCC(S)O1 + hydrogen atom, [H]	88.3
S-H	N#CC1CCCC([S])O1 + hydrogen atom, [H]	88.0
C-S	N#CC1CCC[CH]O1 + sulfanyl radical, [SH]	73.4